Bond dissociation enthalpies of C=Cc1coc(C=O)n1, calculated (isolated molecules, 298.15 K, machine-learned potential, ±2 kJ/mol)

bond: radicals formed; bond dissociation enthalpy (kJ/mol)
C-C: [CH]=C + O=Cc1n[c]co1; 521.0
C-C: C=Cc1co[c]n1 + [CH]=O; 427.5
C-H: [CH]=Cc1coc(C=O)n1 + [H]; 472.7
C-H: C=[C]c1coc(C=O)n1 + [H]; 462.6
C-H: C=Cc1[c]oc(C=O)n1 + [H]; 507.5
C-H: C=Cc1coc([C]=O)n1 + [H]; 390.0